**Electron affinities of radicals, calculated (gas phase, 298.15 K, machine-learned potential, ±0.5 kcal/mol)**

radical,anion,electron affinity (kcal/mol)
[O]c1cscc1C1CC1,[O-]c1cscc1C1CC1,47.2
[O]c1cscc1Cc1ccccc1,[O-]c1cscc1Cc1ccccc1,50.9
[S]c1ccsc1,[S-]c1ccsc1,52.2
[S]c1cscc1C1CC1,[S-]c1cscc1C1CC1,53.0
[O]c1cscc1Cl,[O-]c1cscc1Cl,54.1
[S]c1cscc1S,[S-]c1cscc1S,61.4